Calculated bond lengths and angles (gas phase, atoms numbered as in the SMILES, hydrogens last)

**CC(C)(C)c1ncccc1F**

bond: length (Å)
C1-C2: 1.526
C2-C3: 1.534
C2-C4: 1.534
C2-C5: 1.522
C5:N6: 1.336
N6:C7: 1.335
C7:C8: 1.385
C8:C9: 1.388
C9:C10: 1.378
C10-F11: 1.346
C10:C5: 1.398

angle: value (degrees)
C1-C2-C3: 108.6
C1-C2-C4: 108.6
C1-C2-C5: 110.2
C3-C2-C4: 110.0
C3-C2-C5: 109.7
C4-C2-C5: 109.6
C2-C5-N6: 118.5
C2-C5-C10: 122.6
N6-C5-C10: 118.9
C5-N6-C7: 119.8
N6-C7-C8: 123.6
C7-C8-C9: 117.9
C8-C9-C10: 117.7
C9-C10-F11: 117.7

**CC(C)(C)c1ncccc1S**

bond: length (Å)
C1-C2: 1.528
C2-C3: 1.534
C2-C4: 1.534
C2-C5: 1.531
C5:N6: 1.338
N6:C7: 1.332
C7:C8: 1.384
C8:C9: 1.384
C9:C10: 1.394
C10-S11: 1.773
C10:C5: 1.415

angle: value (degrees)
C1-C2-C3: 107.3
C1-C2-C4: 107.6
C1-C2-C5: 110.3
C3-C2-C4: 110.7
C3-C2-C5: 110.8
C4-C2-C5: 110.0
C2-C5-N6: 115.5
C2-C5-C10: 124.3
N6-C5-C10: 120.2
C5-N6-C7: 120.6
N6-C7-C8: 122.9
C7-C8-C9: 117.7
C8-C9-C10: 120.1
C9-C10-S11: 118.4

**CC(C)(C)c1ncccc1[Si](C)(C)C**

bond: length (Å)
C1-C2: 1.528
C2-C3: 1.533
C2-C4: 1.530
C2-C5: 1.532
C5:N6: 1.339
N6:C7: 1.332
C7:C8: 1.380
C8:C9: 1.387
C9:C10: 1.403
C10-Si11: 1.904
Si11-C12: 1.874
Si11-C13: 1.877
Si11-C14: 1.872
C10:C5: 1.424

angle: value (degrees)
C1-C2-C3: 110.9
C1-C2-C4: 106.9
C1-C2-C5: 112.0
C3-C2-C4: 107.8
C3-C2-C5: 108.3
C4-C2-C5: 110.9
C2-C5-N6: 113.1
C2-C5-C10: 124.7
N6-C5-C10: 122.1
C5-N6-C7: 120.3
N6-C7-C8: 122.8
C7-C8-C9: 117.3
C8-C9-C10: 122.2
C9-C10-Si11: 111.7

**CC(C)c1ccccn1 (2-isopropylpyridine)**

bond: length (Å)
C1-C2: 1.526
C2-C3: 1.526
C2-C4: 1.509
C4:C5: 1.394
C5:C6: 1.388
C6:C7: 1.387
C7:C8: 1.389
C8:N9: 1.334
N9:C4: 1.339

angle: value (degrees)
C1-C2-C3: 110.7
C1-C2-C4: 110.5
C3-C2-C4: 110.4
C2-C4-C5: 121.5
C2-C4-N9: 116.4
C5-C4-N9: 122.1
C4-C5-C6: 119.3
C5-C6-C7: 118.6
C6-C7-C8: 118.1
C7-C8-N9: 123.8
C8-N9-C4: 118.0

**CC(C)c1cccnc1 (3-isopropylpyridine)**

bond: length (Å)
C1-C2: 1.527
C2-C3: 1.527
C2-C4: 1.508
C4:C5: 1.394
C5:C6: 1.387
C6:C7: 1.390
C7:N8: 1.334
N8:C9: 1.335
C9:C4: 1.394

angle: value (degrees)
C1-C2-C3: 110.6
C1-C2-C4: 111.3
C3-C2-C4: 111.4
C2-C4-C5: 122.3
C2-C4-C9: 120.8
C5-C4-C9: 116.9
C4-C5-C6: 119.3
C5-C6-C7: 118.7
C6-C7-N8: 123.3
C7-N8-C9: 117.0
N8-C9-C4: 124.8

**CC(C)c1cccnc1CCl**

bond: length (Å)
C1-C2: 1.528
C2-C3: 1.528
C2-C4: 1.512
C4:C5: 1.393
C5:C6: 1.386
C6:C7: 1.388
C7:N8: 1.332
N8:C9: 1.338
C9-C10: 1.499
C10-Cl11: 1.796
C9:C4: 1.401

angle: value (degrees)
C1-C2-C3: 110.9
C1-C2-C4: 110.9
C3-C2-C4: 111.1
C2-C4-C5: 120.2
C2-C4-C9: 123.1
C5-C4-C9: 116.7
C4-C5-C6: 120.2
C5-C6-C7: 118.3
C6-C7-N8: 123.0
C7-N8-C9: 118.2
N8-C9-C10: 114.1
N8-C9-C4: 123.6
C10-C9-C4: 122.3
C9-C10-Cl11: 111.3